## Reaction thermochemistry, calculated (isolated molecules, 298.15 K, machine-learned potential, ±4 kJ/mol)

reaction: type; heat of reaction (kJ/mol)
- O=C(O)c1ccc2ccccc2c1 + ClCl -> O=C(O)c1cc2ccccc2cc1Cl + Cl: chlorination of the aromatic ring; -98
- O=C(O)c1ccc2ccccc2c1 + O[N+](=O)[O-] -> O=C(O)c1ccc2cccc([N+](=O)[O-])c2c1 + O: nitration of the aromatic ring with nitric acid; -108
- O=C(O)c1cccc2ccc(Br)cc12 -> Brc1ccc2ccccc2c1 + O=C=O: loss of carbon dioxide; -28
- O=C(O)c1cccc2ccc(Br)cc12 + O[N+](=O)[O-] -> O=C(O)c1cccc2c([N+](=O)[O-])cc(Br)cc12 + O: nitration of the aromatic ring with nitric acid; -103